A distorted molecule, calculated positions (Å) and forces (kcal/mol/Å, ±0.2). Atoms in the order of the SMILES, hydrogens last

**CC(=O)OCSCCN**

Energy above the relaxed shape: 177.7 kcal/mol

atom,x (Å),y (Å),z (Å),Fx (kcal/mol/Å),Fy (kcal/mol/Å),Fz (kcal/mol/Å)
C1,-0.239,-0.888,3.126,-61.0,333.2,-108.6
C2,0.189,-0.331,1.673,-95.6,-357.2,193.6
O3,0.429,0.678,1.375,70.9,280.9,-117.0
O4,0.178,-1.588,1.101,-15.8,21.2,-27.7
C5,0.404,-1.634,-0.257,17.5,167.5,-41.4
S6,-0.930,-1.238,-1.529,16.8,-22.5,48.8
C7,-1.132,0.561,-1.276,-59.6,-95.2,-348.6
C8,-0.134,1.215,-2.374,-167.1,98.1,112.6
N9,1.048,1.278,-1.762,150.4,28.1,12.1
H10,-1.215,-0.828,3.380,-71.9,-10.0,5.2
H11,0.181,0.207,3.842,-31.3,-58.8,-39.4
H12,0.297,-1.407,3.594,176.2,-206.1,132.7
H13,0.835,-2.469,-0.457,45.0,-132.4,-34.3
H14,1.300,-0.864,-0.494,-48.7,-30.4,7.7
H15,-1.170,0.738,-0.380,-5.6,66.3,212.3
H16,-2.310,0.590,-1.921,74.0,9.8,56.7
H17,-0.791,2.314,-2.349,41.7,-44.9,-24.3
H18,-0.191,0.787,-3.319,-1.2,-21.5,-31.5
H19,1.746,1.753,-2.410,-19.6,-18.4,40.9
H20,1.156,1.583,-0.753,-15.2,-7.5,-49.7